Computed tautomers (isolated molecules, 298.15 K, ±0.7 kcal/mol)

tautomer A: tautomer B | ΔH (A to B) (kcal/mol) | ΔG (A to B) (kcal/mol)
- C=C(O)Oc1cc(N(C)C)ccc1C1CC1: CC(=O)Oc1cc(N(C)C)ccc1C1CC1 | -24.5 | -25.0
- C=C(O)Oc1cc(N)ccc1C(C)C: CC(=O)Oc1cc(N)ccc1C(C)C | -24.1 | -24.7
- C=C(O)Oc1cc(S(C)(=O)=O)ccc1C1CC1: CC(=O)Oc1cc(S(C)(=O)=O)ccc1C1CC1 | -25.4 | -25.9
- CC(=O)OC1=C(C#N)C=CC(=S)C1: CC(=O)Oc1cc(S)ccc1C#N | -24.5 | -24.4
- C=C(O)OC1=C(C#N)C=CC(=S)C1: CC(=O)Oc1cc(S)ccc1C#N | -50.0 | -50.5
- C=C(O)Oc1cc(S)ccc1C#N: CC(=O)Oc1cc(S)ccc1C#N | -25.2 | -25.7
- C=C(O)Oc1ccc(-c2ccccc2)c(S)c1: CC(=O)Oc1ccc(-c2ccccc2)c(S)c1 | -24.3 | -24.9
- CC(=O)OC1=CC(=S)C(c2ccccc2)C=C1: CC(=O)Oc1ccc(-c2ccccc2)c(S)c1 | -25.5 | -25.9
- C=C(O)OC1=CC(=S)C(c2ccccc2)C=C1: CC(=O)Oc1ccc(-c2ccccc2)c(S)c1 | -50.4 | -51.3
- C=C(O)Oc1ccc(C(C)(C)C)cc1CN: CC(=O)Oc1ccc(C(C)(C)C)cc1CN | -20.6 | -22.2
- C=C(O)Oc1ccc(C(C)C)cc1C(=C)O: CC(=O)Oc1ccc(C(C)C)cc1C(C)=O | -35.2 | -35.9
- C=C(O)Oc1ccc(C(C)C)cc1C(C)=O: CC(=O)Oc1ccc(C(C)C)cc1C(C)=O | -23.5 | -23.8
- C=C(O)c1cc(C(C)C)ccc1OC(C)=O: CC(=O)Oc1ccc(C(C)C)cc1C(C)=O | -10.4 | -10.4
- C=C(O)Oc1ccc(C(C)C)cc1CO: CC(=O)Oc1ccc(C(C)C)cc1CO | -24.5 | -25.5
- C=C(O)Oc1ccc(C(F)(F)F)c(CN)c1: CC(=O)Oc1ccc(C(F)(F)F)c(CN)c1 | -25.4 | -26.0
- C=C(O)OC1C=CC(C(F)(F)F)=CC1=S: CC(=O)Oc1ccc(C(F)(F)F)cc1S | -54.7 | -55.8
- CC(=O)OC1C=CC(C(F)(F)F)=CC1=S: CC(=O)Oc1ccc(C(F)(F)F)cc1S | -27.7 | -28.4
- C=C(O)Oc1ccc(C(F)(F)F)cc1S: CC(=O)Oc1ccc(C(F)(F)F)cc1S | -24.2 | -24.6
- C=C(O)Oc1ccc(CO)c(OC(=C)O)c1: CC(=O)Oc1ccc(CO)c(OC(C)=O)c1 | -49.0 | -50.4
- C=C(O)Oc1cc(OC(C)=O)ccc1CO: CC(=O)Oc1ccc(CO)c(OC(C)=O)c1 | -26.0 | -27.0
- C=C(O)Oc1ccc(CO)c(OC(C)=O)c1: CC(=O)Oc1ccc(CO)c(OC(C)=O)c1 | -24.4 | -24.9
- C=C(O)Oc1ccc(Cl)cc1S(C)(=O)=O: CC(=O)Oc1ccc(Cl)cc1S(C)(=O)=O | -22.1 | -22.6